# Calculated conformers of COc1nnsc1/N=N/[C@@H]1NCC[C@H]2CCC[C@@H]21 (gas phase, atoms numbered as in the SMILES, hydrogens last, machine-learned potential, ±0.4 kJ/mol)

conformer  shape                                                                                                                   energy above the lowest (kJ/mol)
1          C1-O2-C3-N4 -1°; S6-C7-N8-N9 0°; N8-N9-C10-N11 -131°; N9 on C10 axial; C15 on C14 equatorial; C17 on C18 equatorial     0.00
2          C1-O2-C3-N4 2°; S6-C7-N8-N9 2°; N8-N9-C10-N11 15°; N9 on C10 axial; C15 on C14 equatorial; C17 on C18 equatorial        6.72
3          C1-O2-C3-N4 -1°; S6-C7-N8-N9 -171°; N8-N9-C10-N11 -129°; N9 on C10 axial; C15 on C14 equatorial; C17 on C18 equatorial  12.64